Calculated isomers of C11H11NO4S (isolated molecules, 298.15 K, from a machine-learned potential, ±0.3 kcal/mol):

| isomer | relative enthalpy (kcal/mol) |
| --- | --- |
| C=CC(=O)c1ccc(S(C)(=O)=O)c(/C=N/O)c1 | 0.0 |
| C=CC(=O)c1ccc(S(C)(=O)=O)c(/C=N\O)c1 | 1.8 |